## Computed isomers (gas phase, 298.15 K, ±0.01 eV)

### C11H11NO2

isomer	relative enthalpy (eV)
O=C(O)/C=C/[C@H]1C[C@@H]1c1ccncc1	0.000
O=C(O)/C=C\[C@H]1C[C@@H]1c1ccncc1	0.053
O=C(O)/C=C/[C@H]1C[C@H]1c1ccncc1	0.071
O=C(O)/C=C\[C@H]1C[C@H]1c1ccncc1	0.106

### C8H12O3

isomer	relative enthalpy (eV)
C=C(/C=C/CCO)CC(=O)O	0.000
C=C(/C=C\CCO)CC(=O)O	0.043

### C18H22N2O

isomer	relative enthalpy (eV)
c1cnc2cc(OC[C@H]3CCC[C@@H]4NCC[C@H]34)ccc2c1	0.000
c1cnc2cc(OC[C@H]3CCC[C@H]4NCC[C@H]34)ccc2c1	0.006
c1cnc2cc(OC[C@H]3CCC[C@H]4NCC[C@@H]34)ccc2c1	0.023
c1cnc2cc(OC[C@H]3CCC[C@@H]4NCC[C@@H]34)ccc2c1	0.122

### C10H17N

isomer	relative enthalpy (eV)
C=C(C)[C@H]1C=CCC[C@@H]1CN	0.000
C=C(C)[C@H]1C=CCC[C@H]1CN	0.057